Computed vibrations (isolated molecules, harmonic)

CS(=O)(=O)c1nnnc2c3c(ncc12)CCCC3, C11H12N4O2S

Frequencies (harmonic, cm-1): 32, 41, 82, 107, 112, 151, 197, 206, 212, 240, 284, 290, 307, 316, 349, 416, 439, 464, 485, 501, 515, 530, 554, 570, 627, 644, 701, 723, 765, 813, 830, 848, 863, 890, 901, 918, 932, 945, 978, 980, 995, 1065, 1093, 1110, 1147, 1161, 1183, 1204, 1229, 1254, 1276, 1277, 1303, 1340, 1357, 1366, 1376, 1378, 1382, 1390, 1403, 1430, 1449, 1455, 1474, 1478, 1489, 1500, 1507, 1564, 1612, 1631, 3028, 3031, 3035, 3039, 3069, 3093, 3095, 3098, 3102, 3175, 3193, 3199
Zero-point energy: 144.1 kcal/mol
Entropy at 298.15 K (vibrations below 60 cm^-1 counted as 60): 514.5 J/(mol K)
Rotational constants (GHz): 0.958, 0.237, 0.199

CS(=O)(=O)c1nnncc1C(=O)O, C5H5N3O4S

Frequencies (harmonic, cm-1): 41, 83, 92, 142, 196, 213, 231, 276, 283, 303, 346, 365, 405, 492, 527, 552, 581, 690, 720, 737, 777, 799, 818, 852, 956, 982, 983, 988, 1066, 1139, 1172, 1201, 1249, 1327, 1359, 1368, 1380, 1412, 1447, 1454, 1534, 1578, 1815, 3069, 3175, 3203, 3218, 3503
Zero-point energy: 73.0 kcal/mol
Entropy at 298.15 K (vibrations below 60 cm^-1 counted as 60): 444.6 J/(mol K)
Rotational constants (GHz): 0.970, 0.758, 0.474

CS(=O)(=O)c1nnsc1CC/N=C\[C@H]1CNc2c[nH]cc21, C12H15N5O2S2

Frequencies (harmonic, cm-1): 28, 36, 46, 52, 63, 100, 115, 133, 139, 164, 187, 202, 234, 255, 282, 292, 314, 328, 343, 358, 396, 436, 442, 474, 501, 528, 541, 559, 577, 580, 611, 616, 659, 665, 680, 709, 720, 772, 775, 795, 805, 836, 861, 904, 928, 938, 976, 982, 991, 995, 1026, 1042, 1060, 1063, 1089, 1107, 1137, 1165, 1173, 1181, 1217, 1240, 1253, 1257, 1285, 1290, 1305, 1316, 1342, 1352, 1356, 1365, 1373, 1380, 1404, 1418, 1448, 1462, 1462, 1477, 1485, 1510, 1513, 1533, 1573, 1653, 1703, 2987, 3054, 3060, 3066, 3073, 3086, 3111, 3120, 3130, 3160, 3180, 3267, 3278, 3570, 3696
Zero-point energy: 174.1 kcal/mol
Entropy at 298.15 K (vibrations below 60 cm^-1 counted as 60): 596.3 J/(mol K)
Rotational constants (GHz): 0.361, 0.241, 0.223

CS(=O)(=O)c1noc(/C=N/O)n1, C4H5N3O4S

Frequencies (harmonic, cm-1): 37, 55, 94, 129, 175, 185, 196, 250, 304, 338, 357, 431, 434, 467, 475, 524, 578, 702, 764, 784, 836, 939, 940, 970, 981, 1006, 1024, 1055, 1195, 1269, 1318, 1359, 1361, 1403, 1428, 1455, 1458, 1508, 1599, 1686, 3067, 3172, 3178, 3191, 3827
Zero-point energy: 69.3 kcal/mol
Entropy at 298.15 K (vibrations below 60 cm^-1 counted as 60): 446.6 J/(mol K)
Rotational constants (GHz): 2.801, 0.368, 0.348

CS(=O)(=O)c1noc(/C=N\O)n1, C4H5N3O4S

Frequencies (harmonic, cm-1): 26, 96, 98, 101, 194, 200, 211, 298, 320, 335, 394, 410, 512, 513, 546, 629, 692, 718, 775, 784, 858, 875, 927, 973, 982, 1007, 1025, 1071, 1198, 1258, 1329, 1361, 1373, 1408, 1455, 1457, 1501, 1550, 1594, 1613, 3067, 3172, 3191, 3227, 3476
Zero-point energy: 69.8 kcal/mol
Entropy at 298.15 K (vibrations below 60 cm^-1 counted as 60): 436.5 J/(mol K)
Rotational constants (GHz): 1.820, 0.500, 0.426

CS(=O)(=O)c1noc(O[C@H]2NCCCO2)n1, C7H11N3O5S

Frequencies (harmonic, cm-1): 26, 35, 62, 72, 109, 138, 168, 190, 195, 269, 274, 301, 332, 340, 375, 424, 434, 486, 491, 514, 558, 609, 663, 699, 715, 779, 785, 786, 832, 857, 908, 925, 931, 959, 972, 981, 1015, 1061, 1073, 1084, 1169, 1173, 1193, 1223, 1247, 1284, 1318, 1323, 1344, 1359, 1366, 1378, 1394, 1396, 1418, 1454, 1458, 1469, 1480, 1517, 1522, 1528, 1544, 1639, 2996, 3052, 3062, 3068, 3112, 3118, 3142, 3162, 3173, 3191, 3570
Zero-point energy: 129.0 kcal/mol
Entropy at 298.15 K (vibrations below 60 cm^-1 counted as 60): 510.6 J/(mol K)
Rotational constants (GHz): 1.266, 0.231, 0.217